Isomers (calculated, isolated molecules, 298.15 K)

C8H12N2O2S (±0.02 eV):

isomer	ΔH relative to the lowest isomer listed (eV)
CC(=O)N[C@@]1(C)CN(C=O)[C@H]2S[C@H]21	0.000
Cc1cccc([C@@H](N)S(N)(=O)=O)c1	0.062
CNc1nc(S(C)(=O)=O)ccc1C	0.430
O=S(=O)(c1c[nH]cn1)C1CCCC1	0.596
CO[C@@H]1CSc2[nH]cnc2C[C@H]1O	0.680
CN(C)c1cccc(S(N)(=O)=O)c1	0.736
COc1cc([C@@H](N)CO)ncc1S	0.754
CN(C)c1ccccc1S(N)(=O)=O	0.831
CNc1c(S)c[nH]c1OCC(C)=O	1.357
CN[C@@H]1OCC[C@H]1Oc1cnsc1	1.449
CCOc1cnnc(SCCO)c1	1.764
C#C[C@@H]1NCC[C@]1(C=C)S(N)(=O)=O	2.877

C11H13F (±0.02 eV):

isomer	ΔH relative to the lowest isomer listed (eV)
CCc1cccc(/C=C/CF)c1	0.000
CC/C=C/c1cccc(CF)c1	0.034

C5H10O3S (±0.018 eV):

isomer	ΔH relative to the lowest isomer listed (eV)
CC[C@@H](O)C(=O)OCS	0.000
CCCOC(=O)[C@@H](O)S	0.057
CS(=O)(=O)[C@@H]1CCOC1	0.874
CS[C@@H]1CO[C@H](OO)C1	3.071
COO[C@@H]1C[C@H](S)CO1	3.320

C6H11ClO2 (±0.018 eV):

isomer	ΔH relative to the lowest isomer listed (eV)
CC[C@@H](CCCl)C(=O)O	0.000
CC(C)[C@@H](CCl)C(=O)O	0.026
CCC[C@@H](CCl)C(=O)O	0.065
CCC[C@@H](Cl)OC(C)=O	0.267
CC(=O)C[C@@H](CO)CCl	0.806
O=CC[C@@H](CO)CCCl	1.125
O=CC[C@@H](Cl)CCCO	1.142
O=C[C@@H](CCO)CCCl	1.178
COC[C@@H](CCl)CC=O	1.536
COCCC[C@@H](Cl)C=O	1.592
OC[C@@H](CCl)C[C@@H]1CO1	2.071
OC[C@@H](CCCl)[C@@H]1CO1	2.101

C8H8N2O3 (±0.02 eV):

isomer	ΔH relative to the lowest isomer listed (eV)
CC(=O)Nc1cccnc1C(=O)O	0.000
COC(=O)c1cccnc1C(N)=O	0.655
COC(=O)c1ncccc1C(N)=O	0.807
CC(=O)Oc1cnc(C(C)=O)cn1	1.305
COC(=O)c1cnc(C(C)=O)cn1	1.556
CCc1cc([N+](=O)[O-])cc(C=O)n1	4.201

C6H13NOS (±0.008 eV):

isomer	ΔH relative to the lowest isomer listed (eV)
CC(C)[C@@H]1C[N@]1[S@@](C)=O	0.000
CC(C)[C@@H]1C[N@@]1[S@@](C)=O	0.000
CC(C)[C@@H]1C[N@]1[S@](C)=O	0.004
CC(C)[C@@H]1C[N@@]1[S@](C)=O	0.004

C6H8N4O2 (±0.02 eV):

isomer	ΔH relative to the lowest isomer listed (eV)
CC(=O)NCOc1cnncn1	0.000
COC(=O)N(N)c1cncnc1	0.137
CC(=O)N/C(=N\O)n1ccnc1	0.577
CN(C)c1ncncc1[N+](=O)[O-]	2.392
C[C@@H](C[N+](=O)[O-])c1nccnn1	2.954
CC(C)c1nncc([N+](=O)[O-])n1	3.144

C16H27N3O2 (±0.013 eV):

isomer	ΔH relative to the lowest isomer listed (eV)
CO[C@@H]1OCC[C@@H](C)[C@@H]1CCC[C@H]1CNc2[nH]ncc2C1	0.000
CO[C@@H]1OCC[C@@H](C)[C@H]1CCC[C@@H]1CNc2[nH]ncc2C1	0.045
CO[C@@H]1OCC[C@H](C)[C@@H]1CCC[C@@H]1CNc2[nH]ncc2C1	0.065
CO[C@@H]1OCC[C@H](C)[C@@H]1CCC[C@H]1CNc2[nH]ncc2C1	0.067